# Geometry, calculated (isolated molecules, Å, at the energy minimum)

43
C14H25NO3
C 0.56 -2.07 -0.68
H 2.98 1.15 1.95
C 1.11 2.23 -0.70
H -2.07 -2.14 -0.63
H 0.23 -2.26 -1.70
H 2.33 0.45 -0.59
C -0.31 -0.92 -0.14
H -1.20 0.04 -1.84
C -2.80 3.51 -0.45
H 3.13 1.94 -0.17
H -2.38 3.26 0.52
C 0.52 -3.39 0.04
H -2.45 4.50 -0.74
H 1.47 -5.39 0.05
N -0.62 -1.53 2.15
H 1.60 -1.75 -0.75
H 0.54 0.05 -1.89
H -3.88 3.53 -0.35
H -0.80 1.75 0.21
O -0.99 2.46 -1.71
H -0.46 -3.81 0.25
O 1.44 -3.56 1.14
C -0.31 0.19 -1.22
C 2.20 1.39 -0.04
C -2.40 2.49 -1.51
H 0.00 -2.34 2.16
H 1.05 3.21 -0.22
C 1.44 -0.29 1.77
H -2.77 1.49 -1.24
H 1.38 1.86 1.91
C 1.65 -4.32 -0.06
H -2.43 -0.55 0.09
C 0.00 -0.50 1.32
H 2.08 -1.07 1.36
H 1.39 2.41 -1.74
H -0.56 0.42 1.52
H -2.83 2.75 -2.47
H 2.52 -4.04 -0.63
C 2.01 1.09 1.45
O -1.77 -2.01 1.39
H 1.45 -0.43 2.85
C -1.74 -1.41 0.11
C -0.30 1.65 -0.76
SMILES: CCO[C@@H]1CCCC[C@@H]2NOC[C@@]2(C[C@H]2CO2)C1

43
C14H25NO3
C 1.45 -0.54 0.63
H 0.94 -2.15 1.93
H -0.75 0.23 -1.39
H -2.28 -2.89 0.42
H -1.95 1.48 -1.05
H -2.78 0.59 2.76
H -1.34 2.95 -2.89
H -1.02 2.09 2.47
H -0.96 -1.20 2.59
H 1.10 1.48 1.14
H 2.55 -1.99 -1.45
H 3.21 0.77 -2.59
C -0.94 1.15 -0.83
H 2.42 -0.40 1.13
O -2.79 2.00 1.41
H -1.10 3.03 0.95
C 3.00 -0.29 -2.69
C -2.03 -0.15 1.03
C -1.38 2.10 1.43
H 0.41 3.46 -3.10
C -0.35 3.05 -2.46
C -0.20 -2.45 0.11
C 0.02 2.19 -1.34
H 1.90 -2.61 0.56
N -3.04 0.64 1.77
H 1.07 2.00 -1.19
C -0.87 0.85 0.68
H 2.13 -0.41 -3.33
H 3.63 -0.80 -0.69
H -2.65 -1.62 2.43
C 0.54 0.54 1.21
C 1.05 -1.99 0.86
H -0.01 -3.39 -0.40
H -2.50 -0.46 0.09
O -0.35 3.57 -1.12
C 2.75 -0.92 -1.34
C -1.75 -1.40 1.86
H -1.23 -3.47 1.69
H 3.85 -0.77 -3.17
C -1.41 -2.63 1.02
O 1.64 -0.26 -0.75
H 0.46 0.34 2.29
H -0.43 -1.72 -0.68
SMILES: CCO[C@@H]1CCCC[C@H]2NOC[C@@]2(C[C@H]2CO2)C1

35
C12H17N3O3
H 4.10 -0.57 -0.14
C -1.69 0.11 -1.81
H -0.62 0.81 2.65
C -3.17 1.71 -2.35
C 2.06 0.08 -0.14
C -1.03 -0.44 -0.97
H -0.38 -3.11 -0.57
N -4.23 3.19 -1.35
C -1.23 2.74 1.89
C -0.23 -1.08 0.07
C 0.41 -2.36 -0.48
H -2.08 2.84 2.57
C -0.89 1.29 1.69
H -0.39 3.28 2.32
H -1.75 0.75 1.28
H 1.85 -0.01 -1.21
H 2.40 1.10 0.02
C 0.78 -0.07 0.67
C 1.57 -2.93 0.34
H -1.50 3.19 0.94
H -0.92 -1.37 0.88
C 3.15 -0.89 0.30
H 3.72 -2.95 0.39
H 3.27 -0.80 1.38
O 0.22 1.22 0.81
H 1.04 -0.44 1.67
N -4.57 3.33 -2.54
H 1.39 -2.79 1.41
H 1.60 -4.01 0.19
N -3.34 2.17 -1.15
C 2.93 -2.35 -0.06
O -2.40 0.71 -2.76
H 0.76 -2.17 -1.49
H 3.03 -2.47 -1.15
O -3.86 2.32 -3.29
SMILES: CCO[C@@H]1CCCCC[C@@H]1C#COc1nnno1

40
C13H26O
C 1.69 -0.30 1.19
H 0.89 1.66 1.71
H 1.31 -1.18 -0.71
H 3.47 -0.43 -0.05
H 2.89 -1.33 2.67
H -0.23 -2.38 -2.13
H -1.68 2.46 -1.30
H 3.67 0.54 1.41
C 0.70 -0.66 0.04
C -2.62 2.64 0.62
C -1.19 -0.49 -2.58
H 1.26 -1.98 2.53
C 0.15 0.60 -0.65
H 0.88 1.41 -0.52
C -1.55 -1.88 -0.48
C -1.43 2.32 -0.25
H -2.13 -0.00 -2.32
H -2.37 2.51 1.67
H -0.17 1.40 -2.62
C -1.19 -1.89 -1.96
H -3.45 1.97 0.38
H 2.46 -2.34 1.29
H 0.09 -2.58 0.70
H -1.17 -0.57 -3.67
C 1.09 0.70 2.18
C 2.97 0.29 0.61
H 0.15 0.33 2.60
H -2.94 3.66 0.46
H -1.93 -2.48 -2.50
C -0.39 -1.63 0.49
H -0.82 -1.29 1.44
H -2.33 -1.14 -0.32
O -1.04 0.99 0.01
C 2.09 -1.57 1.96
H 1.78 0.86 3.01
C -0.03 0.42 -2.16
H -0.59 2.99 -0.02
H 2.79 1.19 0.03
H 0.91 0.03 -2.55
H -1.99 -2.85 -0.22
SMILES: CCO[C@@H]1CCCCC[C@@H]1C(C)(C)C

32
C10H19NO2
C -1.61 0.91 -3.12
H 0.19 -0.27 -3.02
H 1.99 0.04 1.09
H -1.24 -1.07 -2.35
C -1.17 -1.81 0.55
H 0.14 -2.34 -1.07
C 1.48 1.87 0.21
C 0.05 0.62 1.82
C -0.09 -0.68 2.62
O -0.38 0.39 -1.16
H 0.72 2.55 -0.16
C 0.19 -1.76 -0.15
H -1.66 -2.76 0.31
O 2.87 3.53 -0.23
H -0.91 0.94 1.41
H -0.92 -2.65 2.53
H -1.79 -1.02 0.13
N 2.70 2.21 0.25
H -0.37 -0.44 3.65
H 0.97 -2.23 0.46
H 1.50 -0.42 -1.19
C -1.12 -1.67 2.08
C 0.64 -0.34 -0.51
H 0.89 -1.16 2.68
H 0.39 1.41 2.49
H -1.09 1.86 -3.22
C 1.09 0.51 0.69
C -0.72 -0.11 -2.44
H -2.12 -1.38 2.42
H -1.90 0.56 -4.11
H 3.81 3.66 -0.13
H -2.52 1.07 -2.53
SMILES: CCO[C@@H]1CCCCC[C@@H]1/C=N/O